## Conformers of C[C@@H]1C[C@H]2C[C@@H]([Si](C)(C)C)N[C@@H]2CCN1CONc1nnon1 (computed, gas phase, atoms numbered as in the SMILES, hydrogens last, from a machine-learned potential, ±0.1 kcal/mol)

| conformer | shape | energy above the lowest (kcal/mol) |
| --- | --- | --- |
| 1 | C5-C6-Si7-C8 -55°; C14-N15-C16-O17 -77°; N15-C16-O17-N18 -57°; C16-O17-N18-C19 -75°; O17-N18-C19-N20 165° | 0.00 |
| 2 | C5-C6-Si7-C8 66°; C14-N15-C16-O17 73°; N15-C16-O17-N18 180°; C16-O17-N18-C19 -105°; O17-N18-C19-N20 -156° | 0.10 |
| 3 | C5-C6-Si7-C8 -176°; C14-N15-C16-O17 83°; N15-C16-O17-N18 -75°; C16-O17-N18-C19 126°; O17-N18-C19-N20 -54° | 0.24 |
| 4 | C5-C6-Si7-C8 -176°; C14-N15-C16-O17 74°; N15-C16-O17-N18 -177°; C16-O17-N18-C19 112°; O17-N18-C19-N20 -51° | 0.40 |
| 5 | C5-C6-Si7-C8 -176°; C14-N15-C16-O17 -78°; N15-C16-O17-N18 -69°; C16-O17-N18-C19 120°; O17-N18-C19-N20 161° | 1.17 |